Calculated enthalpies of homolysis of C#CCC(=O)c1cccc(C(N)=O)c1 (isolated molecules, 298.15 K, ±2 kJ/mol)

bond	radicals formed	enthalpy of homolysis (kJ/mol)
C-C	C#C[CH2] + NC(=O)c1cccc([C]=O)c1	301
C-H	C#C[CH]C(=O)c1cccc(C(N)=O)c1 + hydrogen atom ([H])	358
C-N	C#CCC(=O)c1cccc([C]=O)c1 + amino radical ([NH2])	414
C-C	C#CC[C]=O + NC(=O)c1c[c]ccc1	415
C-C	C#CCC(=O)c1c[c]ccc1 + N[C]=O	422
C-H	C#CCC(=O)c1[c]c(C(N)=O)ccc1 + hydrogen atom ([H])	459
N-H	C#CCC(=O)c1cccc(C([NH])=O)c1 + hydrogen atom ([H])	464
C-H	C#CCC(=O)c1cc[c]c(C(N)=O)c1 + hydrogen atom ([H])	466
C-H	C#CCC(=O)c1[c]ccc(C(N)=O)c1 + hydrogen atom ([H])	471
C-H	C#CCC(=O)c1c[c]cc(C(N)=O)c1 + hydrogen atom ([H])	473
C-C	[C]#C + [CH2]C(=O)c1cccc(C(N)=O)c1	493
C-H	[C]#CCC(=O)c1cccc(C(N)=O)c1 + hydrogen atom ([H])	559